**Computed heats of reaction (gas phase, 298.15 K, ±0.5 to 1 kcal/mol)**

| reaction | reaction enthalpy (kcal/mol) | Gibbs energy of reaction (kcal/mol) |
| --- | --- | --- |
| Sc1nc(C2CC2)c[nH]1 + ClCl ⇌ Sc1nc(C2CC2Cl)c[nH]1 + Cl | -30.4 | -29.6 |
| Sc1nc(C2CC2)c[nH]1 + ClCl ⇌ Sc1nc(C2CC2)c(Cl)[nH]1 + Cl | -28.0 | -27.3 |
| Sc1nc(C2CC2)c[nH]1 + ClCl ⇌ Sc1nc(C2(Cl)CC2)c[nH]1 + Cl | -31.2 | -29.9 |
| Sc1nc(C2CC2)c[nH]1 + O[N+](=O)[O-] ⇌ O=[N+]([O-])c1[nH]c(S)nc1C1CC1 + O | -32.0 | -29.9 |
| Sc1nc(Cl)c[nH]1 + ClCl ⇌ Sc1nc(Cl)c(Cl)[nH]1 + Cl | -25.0 | -24.5 |
| Sc1nc(Cl)c[nH]1 + O[N+](=O)[O-] ⇌ O=[N+]([O-])c1[nH]c(S)nc1Cl + O | -25.7 | -23.8 |
| Sc1ncc[nH]1 + ClCl ⇌ Sc1ncc(Cl)[nH]1 + Cl | -25.6 | -25.2 |
| Sc1ncc[nH]1 + ClCl ⇌ Sc1nc(Cl)c[nH]1 + Cl | -27.3 | -27.0 |
| Sc1ncc[nH]1 + O[N+](=O)[O-] ⇌ O=[N+]([O-])c1c[nH]c(S)n1 + O | -27.6 | -26.2 |
| Sc1ncc[nH]1 + O[N+](=O)[O-] ⇌ O=[N+]([O-])c1cnc(S)[nH]1 + O | -28.1 | -26.3 |
| c1ccc(-c2c[nH]c(-c3ccccc3)n2)cc1 + O[N+](=O)[O-] ⇌ O=[N+]([O-])c1[nH]c(-c2ccccc2)nc1-c1ccccc1 + O | -27.1 | -25.3 |
| c1ccc(-c2c[nH]c(-c3ccccc3)n2)cc1 + O[N+](=O)[O-] ⇌ O=[N+]([O-])c1ccc(-c2c[nH]c(-c3ccccc3)n2)cc1 + O | -31.7 | -30.2 |
| c1ccc(-c2c[nH]c(-c3ccccc3)n2)cc1 + ClCl ⇌ Clc1ccc(-c2nc(-c3ccccc3)c[nH]2)cc1 + Cl | -29.3 | -28.7 |
| c1ccc(-c2c[nH]c(-c3ccccc3)n2)cc1 + ClCl ⇌ Clc1ccccc1-c1nc(-c2ccccc2)c[nH]1 + Cl | -29.2 | -28.2 |